Calculated vibrations of N#C[C@@H]1C[C@@H](Oc2ccccc2)[C@@H](OCN2CCCOC2)CN1, C17H23N3O3 (isolated molecules, harmonic):

Harmonic vibrations (cm^-1): 30, 36, 38, 48, 63, 82, 88, 116, 127, 147, 156, 216, 237, 246, 282, 297, 307, 326, 334, 396, 404, 420, 420, 452, 466, 501, 505, 522, 554, 586, 596, 616, 632, 664, 688, 706, 720, 768, 791, 816, 839, 842, 845, 864, 874, 903, 905, 913, 923, 950, 979, 981, 994, 999, 1011, 1014, 1029, 1044, 1047, 1062, 1081, 1095, 1096, 1104, 1118, 1121, 1137, 1158, 1171, 1172, 1194, 1211, 1234, 1240, 1246, 1265, 1270, 1277, 1286, 1320, 1329, 1334, 1348, 1350, 1359, 1362, 1364, 1372, 1379, 1386, 1392, 1402, 1408, 1418, 1425, 1437, 1482, 1485, 1487, 1490, 1493, 1502, 1507, 1514, 1531, 1533, 1635, 1649, 2292, 2977, 3006, 3019, 3026, 3038, 3045, 3048, 3064, 3078, 3082, 3088, 3100, 3108, 3112, 3116, 3121, 3128, 3184, 3190, 3201, 3211, 3219, 3523
Zero-point energy: 246.7 kcal/mol
Entropy at 298.15 K (vibrations below 60 cm^-1 counted as 60): 613.5 J/(mol K)
Rotational constants (GHz): 0.342, 0.202, 0.143